Conformers of CCc1cc(C(F)(F)F)oc1C(=O)OC, calculated (gas phase, atoms numbered as in the SMILES, hydrogens last, ±0.1 kcal/mol)

conformer: shape, relative energy (kcal/mol)
- 1: C1-C2-C3-C4 -95°; C4-C5-C6-F7 121°; O10-C11-C12-O13 178°; C11-C12-O14-C15 180°, 0.00
- 2: C1-C2-C3-C4 -1°; C4-C5-C6-F7 0°; O10-C11-C12-O13 180°; C11-C12-O14-C15 180°, 0.60
- 3: C1-C2-C3-C4 -91°; C4-C5-C6-F7 121°; O10-C11-C12-O13 -2°; C11-C12-O14-C15 180°, 1.08
- 4: C1-C2-C3-C4 95°; C4-C5-C6-F7 -1°; O10-C11-C12-O13 1°; C11-C12-O14-C15 -180°, 1.08